Conformers of CC(C)N1[C@@H](C(=O)O)C[C@@H]1/C=C(\C(N)=O)c1cnc(NO)c(Cl)n1 (computed, isolated molecules, atoms numbered as in the SMILES, hydrogens last, from a machine-learned potential, ±0.1 kcal/mol)

| conformer | shape | relative energy (kcal/mol) |
| --- | --- | --- |
| 1 | C1-C2-N4-C5 66°; N4-C5-C6-O7 -116°; C5-C6-O8-H33 -178°; C9-C10-C11-C12 125°; C11-C12-C13-N14 -139°; hydrogen bond N14-H···N24 2.07 Å; hydrogen bond O21-H···N18 1.95 Å | 0.00 |
| 2 | C1-C2-N4-C5 60°; N4-C5-C6-O7 33°; C5-C6-O8-H33 -176°; C9-C10-C11-C12 94°; C11-C12-C13-N14 139°; hydrogen bond O21-H···N18 1.95 Å | 1.29 |
| 3 | C1-C2-N4-C5 -179°; N4-C5-C6-O7 -127°; C5-C6-O8-H33 180°; C9-C10-C11-C12 111°; C11-C12-C13-N14 77°; hydrogen bond O21-H···N18 1.95 Å | 1.94 |
| 4 | C1-C2-N4-C5 65°; N4-C5-C6-O7 -116°; C5-C6-O8-H33 -177°; C9-C10-C11-C12 124°; C11-C12-C13-N14 -71° | 2.84 |
| 5 | C1-C2-N4-C5 -64°; N4-C5-C6-O7 76°; C5-C6-O8-H33 179°; C9-C10-C11-C12 138°; C11-C12-C13-N14 -74°; hydrogen bond O21-H···N18 1.95 Å | 3.83 |